## Geometry (calculated, gas phase, Å, at the energy minimum)

12
C3H7BrO
Br -1.77 -0.55 1.23
C -0.48 0.13 -0.14
H 0.73 -1.90 1.11
C 1.26 -1.36 0.33
H -0.58 2.15 0.51
H -1.81 1.71 -0.69
H -0.12 1.94 -1.19
H -0.71 -0.52 -1.00
O 0.81 -0.01 0.28
C -0.77 1.58 -0.39
H 1.12 -1.85 -0.63
H 2.32 -1.32 0.57

Structure: CO[C@H](C)Br

33
C10H11N9O3
H -0.34 -0.26 0.17
O -1.79 -0.24 2.98
C 0.32 2.01 -0.29
N -1.28 -3.09 0.94
N 2.17 -1.22 0.92
C 0.05 -1.50 -2.32
H -1.39 -2.62 -3.48
C -1.08 0.20 2.13
H 2.15 -1.63 -0.01
H -0.23 1.69 -3.11
C -0.61 -2.77 -2.74
H -1.32 -0.38 -3.35
C 0.03 0.92 -2.37
O -0.55 1.24 -1.12
C -0.84 -2.03 1.10
H 1.22 1.43 -0.07
N -0.58 3.65 1.25
C -0.27 -0.68 1.18
C -1.47 2.49 2.84
H 1.11 0.85 -2.27
N -1.26 3.71 2.46
N 2.97 -0.42 2.70
N -0.95 1.59 1.94
N -0.47 -0.34 -2.81
H -1.98 2.17 3.74
N 1.63 -0.20 2.73
O 1.01 -1.48 -1.56
H -1.04 -3.24 -1.85
C 1.16 -0.70 1.62
H 0.14 -3.45 -3.14
C -0.40 2.40 0.95
H 0.61 2.94 -0.77
N 3.30 -1.04 1.61

Structure: CC(=O)NCOCc1nncn1C(=O)[C@H](C#N)c1nnn[nH]1

12
C3H5NOS2
H 0.34 1.72 -0.15
S 2.05 0.77 1.14
O -0.97 -1.92 -1.22
N 0.65 -0.21 -1.06
C -0.42 -0.98 -0.71
C 0.59 0.68 0.09
S -2.22 0.66 0.79
C -0.64 -0.15 0.58
H -0.44 -0.71 1.49
H -2.39 0.97 -0.50
H 1.31 -0.27 -1.81
H 2.13 -0.55 1.36

Structure: O=C1N[C@H](S)[C@H]1S

12
C3H5NOS2
N 1.09 0.74 -0.37
S -1.41 -1.59 0.25
H -1.23 -2.09 -0.98
H 0.74 -1.16 1.85
H 2.07 0.98 -0.41
H -0.19 1.82 0.96
S 0.62 0.10 2.30
H -1.71 0.69 -0.53
C 0.13 0.81 0.72
C -0.87 0.06 -0.23
C 0.29 0.05 -1.23
O 0.45 -0.41 -2.33

Structure: O=C1N[C@H](S)[C@@H]1S